# Geometry, computed (isolated molecules, Å, at the energy minimum)

33
C14H17OP
H 1.834 -0.686 -1.477
H -1.049 1.922 1.155
H 2.685 3.741 0.546
P -2.199 0.184 -0.166
C 2.502 2.773 0.100
C 0.053 -0.582 1.484
C -1.347 -3.995 -1.707
H 0.082 -2.830 0.159
H -3.779 -0.858 1.353
C -1.387 1.803 0.127
C 2.201 1.685 0.910
H 2.136 1.808 1.984
C -0.713 -2.180 -0.201
H 2.796 3.465 -1.913
H -2.115 2.582 -0.102
H -4.099 0.866 1.153
H 1.784 -1.667 0.754
H -2.773 0.326 2.218
H -1.959 -4.406 -2.496
C -0.870 -0.967 0.372
C 1.549 -0.720 1.237
O -0.359 -0.082 2.511
C 2.564 2.619 -1.282
C 1.964 0.430 0.351
C -1.536 -2.749 -1.253
C -3.312 0.124 1.296
C 2.027 0.282 -1.034
H -0.575 -4.630 -1.292
C 2.328 1.370 -1.847
H -2.315 -2.125 -1.674
H 2.375 1.243 -2.919
H -0.541 1.923 -0.550
H 2.049 -0.668 2.202
SMILES: C=C/C=C(/C(=O)Cc1ccccc1)P(C)C

20
C7H10ClOP
H -0.458 -3.868 -1.489
H 2.352 1.412 -0.466
C 0.061 -0.399 0.465
P -0.061 1.192 -0.456
C 1.537 1.986 -0.026
H -0.029 -2.493 0.400
C 0.368 -0.382 1.912
C -1.211 2.152 0.603
H -0.793 -3.125 -3.149
H -1.305 3.146 0.166
H -0.868 2.239 1.631
H -0.527 -0.876 -2.199
H 1.545 2.977 -0.479
C -0.420 -1.757 -1.581
C -0.117 -1.579 -0.176
C -0.566 -2.983 -2.103
H -2.195 1.685 0.581
O 0.581 0.582 2.575
H 1.688 2.076 1.046
Cl 0.416 -1.986 2.744
SMILES: C=C/C=C(/C(=O)Cl)P(C)C

20
C7H10ClOP
H 0.806 2.737 -2.278
H -0.570 -1.162 2.602
H -2.562 -2.445 3.185
H -1.986 -0.903 -0.162
O 2.138 -0.220 0.904
C -1.354 -1.314 1.871
P -0.059 0.595 -1.594
H 1.270 -1.297 -2.333
C 1.456 -0.231 -2.221
Cl 0.699 1.466 2.262
C -1.183 -0.736 0.550
H -3.237 -2.182 1.484
C -0.118 -0.035 0.124
C 1.044 0.232 1.002
H -0.092 2.882 -0.765
C -2.443 -2.019 2.201
H 1.676 0.183 -3.205
H 1.571 2.259 -0.755
H 2.314 -0.084 -1.567
C 0.630 2.274 -1.306
SMILES: C=C/C=C(\C(=O)Cl)P(C)C

19
C9H7ClOS
Cl 1.244 -2.678 1.910
H 1.217 2.599 2.592
C 0.714 -0.033 0.592
H -0.738 1.141 -1.272
C -0.058 -1.154 0.033
C 1.328 1.817 1.857
H -1.507 -1.876 -1.284
H -2.451 1.296 -3.019
C 0.120 -2.542 0.541
H -0.640 0.809 2.038
O -0.421 -3.514 0.119
H 3.364 2.221 1.127
C 0.326 0.856 1.557
H -2.779 -0.517 -2.863
S 2.308 0.313 0.043
C 2.457 1.640 1.110
C -2.223 0.354 -2.543
C -0.972 -0.995 -0.949
C -1.287 0.264 -1.588
SMILES: C=C/C=C(/C(=O)Cl)c1cccs1

21
C10H8ClNO
H -1.451 3.610 1.803
N -1.819 3.230 -0.184
C -0.734 1.658 1.277
C -0.598 0.731 0.244
C -1.691 2.336 -1.166
C 0.959 -1.041 -0.463
H -0.369 1.441 2.271
H 3.079 -3.548 -1.413
C 2.531 -2.618 -1.424
H 1.120 -0.429 -1.345
H -1.050 0.401 -1.838
C -1.342 2.877 1.014
C -1.099 1.089 -1.006
H 1.556 -2.954 0.410
H 2.688 -1.954 -2.263
C -0.179 -1.336 1.689
Cl -1.892 -1.286 2.187
H -2.090 2.627 -2.129
C 1.691 -2.291 -0.431
O 0.598 -1.985 2.313
C 0.091 -0.558 0.454
SMILES: C=C/C=C(\C(=O)Cl)c1ccncc1